Calculated proton affinities (gas phase, 298.15 K, ±1.9 kJ/mol):

CC(C)CC(C)CS:

ion formed: atom; proton affinity (kJ/mol)
CC(C)CC(C)C[SH2+]: S; 812.2

CC(CBr)CC(=O)O:

CC(CBr)CC(O)=[OH+]: O; 823.3

CC(CBr)CC(N)=O:

CC(CBr)CC(N)=[OH+]: O; 891.3

CC(CBr)CC=O:

CC(CBr)CC=[OH+]: O; 807.9

CC(CBr)CCO:

CC(CBr)CC[OH2+]: O; 826.0

CC(CBr)CN(C)C:

CC(CBr)C[NH+](C)C: N; 970.0

CC(CC#N)CC#N:

CC(CC#N)CC#[NH+]: N; 794.5

CC(CC#N)CC(N)=O:

CC(CC#N)CC(N)=[OH+]: O; 883.3
CC(CC#[NH+])CC(N)=O: N; 818.9

CC(CC#N)CC1CC1:

CC(CC#[NH+])CC1CC1: N; 814.4